**Enthalpies of isomers, calculated (isolated molecules, 298.15 K)**

C12H11F2N (±0.2 kcal/mol)

isomer	relative enthalpy (kcal/mol)
FC(F)/C=C/C=C/C=C/c1ccncc1	0.0
FC(F)/C=C/C=C\C=C\c1ccncc1	1.7
FC(F)/C=C/C=C/C=C\c1ccncc1	2.4
FC(F)/C=C/C=C\C=C/c1ccncc1	4.2

C6H9F3O (±0.2 kcal/mol)

isomer	relative enthalpy (kcal/mol)
CC(C)[C@H]1O[C@@H]1C(F)(F)F	0.0
CC(C)[C@H]1O[C@H]1C(F)(F)F	2.3

C16H21N5O (±0.3 kcal/mol)

isomer	relative enthalpy (kcal/mol)
C[C@H](c1cnccn1)[C@H]1CCCCO[C@@H]1Nc1cnccn1	0.0
C[C@H](c1cnccn1)[C@@H]1CCCCO[C@H]1Nc1cnccn1	2.0
C[C@H](c1cnccn1)[C@H]1CCCCO[C@H]1Nc1cnccn1	2.1
C[C@H](c1cnccn1)[C@@H]1CCCCO[C@@H]1Nc1cnccn1	2.3

C12H15BN2O5 (±0.9 kcal/mol)

isomer	relative enthalpy (kcal/mol)
CC(=O)[C@H]1NC[C@](NC(=O)c2ccccc2)(B(O)O)O1	0.0
CC(C)COc1ncc(Oc2ccoc2)c(B(O)O)n1	37.0

C12H11ClO2 (±0.7 kcal/mol)

isomer	relative enthalpy (kcal/mol)
OCCc1ccc(-c2ccc(Cl)cc2)o1	0.0
C=C/C=C(/C(=O)OC)c1ccc(Cl)cc1	6.0
COc1ccc(-c2ccc(CCl)o2)cc1	8.7
O=C(C(=O)C1CCC1)c1ccc(Cl)cc1	13.8
C=C/C=C(\Cl)C(=O)c1ccc(OC)cc1	23.6

C9H15NO2 (±0.5 kcal/mol)

isomer	relative enthalpy (kcal/mol)
CC(C)[C@H]1CCN(C=O)C(=O)C1	0.0
CCN1CC[C@H](C(C)=O)CC1=O	6.3
O=C1C[C@H](CO)CCN1C1CC1	33.3
CON1CC[C@H](C2CC2)CC1=O	70.5

C7H14N2O2 (±0.2 kcal/mol)

isomer	relative enthalpy (kcal/mol)
CC(=O)OC/C=N/CN(C)C	0.0
CC(=O)OC/C=N\CN(C)C	3.9

C8H14O2S (±0.5 kcal/mol)

isomer	relative enthalpy (kcal/mol)
CC(C)(C)[C@H]1C[C@H](S)C(=O)O1	0.0
CC(C)(C)[C@H]1C[C@H](S)OC1=O	0.7
CS[C@H]1C[C@H](C(C)C)OC1=O	2.2
CS[C@H]1C[C@H](C(C)C)C(=O)O1	2.8
CC(C)(C)C(=O)CCC(=O)S	4.6
CSC(=O)CC(=O)C(C)(C)C	8.1
CS[C@H]1CCC(=O)[C@H](CO)C1	12.4
CO[C@H]1CCC(=O)[C@H](SC)C1	22.7